**Geometry of C=C[C@@H]1CC[C@@H]2[C@H](C1)SCC[C@@]2(C=C)SC, C14H22S2, calculated (gas phase, Å, at the energy minimum)**

Rotational constants (GHz): 0.829, 0.272, 0.249

38
C14H22S2
C 1.0681 -1.8855 -4.8425
C 0.1813 -1.7595 -3.8567
C 0.4396 -1.0662 -2.5561
C 0.3021 -2.0393 -1.3834
C 0.4968 -1.3447 -0.0398
C -0.5046 -0.2015 0.1338
C -0.3921 0.8019 -1.0218
C -0.5350 0.0996 -2.3702
S 1.1809 1.7135 -0.9961
C 1.0493 2.3705 0.6806
C 0.8599 1.2756 1.7171
C -0.4186 0.4581 1.5324
C -0.5913 -0.5976 2.5862
C 0.1410 -0.7517 3.6902
S -1.9250 1.5220 1.6563
C -1.6889 2.2948 3.2633
H 2.0642 -1.4711 -4.7550
H 0.8232 -2.4039 -5.7583
H -0.8110 -2.1872 -3.9770
H 1.4613 -0.6758 -2.5663
H 1.0227 -2.8506 -1.4953
H -0.6951 -2.4927 -1.4182
H 0.3803 -2.0645 0.7705
H 1.5144 -0.9539 0.0185
H -1.5117 -0.6366 0.0627
H -1.1827 1.5474 -0.9315
H -0.4128 0.8237 -3.1775
H -1.5577 -0.2870 -2.4380
H 0.2283 3.0867 0.7205
H 1.9802 2.9054 0.8631
H 1.7127 0.5939 1.6842
H 0.8559 1.7280 2.7109
H -1.4309 -1.2634 2.4124
H 0.9882 -0.1198 3.9165
H -0.0921 -1.5344 4.3975
H -1.4379 1.5458 4.0129
H -2.6400 2.7535 3.5233
H -0.9227 3.0663 3.2306